Calculated effects of one substituent (isolated molecules, 298.15 K, machine-learned potential, ±2 kJ/mol)

**Bond dissociation enthalpy**

substituent: molecule; product; bond dissociation enthalpy (kJ/mol)
bromo: FC(F)(F)c1cc(Br)ccn1; FC(F)(F)c1cc(Br)c[c]n1 + [H]; 454
acetoxy: CC(=O)Oc1ccnc(C(F)(F)F)c1; CC(=O)Oc1c[c]nc(C(F)(F)F)c1 + [H]; 455
methylthio: CSc1ccnc(C(F)(F)F)c1; CSc1c[c]nc(C(F)(F)F)c1 + [H]; 452
mercapto: FC(F)(F)c1cc(S)ccn1; FC(F)(F)c1cc(S)c[c]n1 + [H]; 453
hydroxy: Oc1ccnc(C(F)(F)F)c1; Oc1c[c]nc(C(F)(F)F)c1 + [H]; 454
fluoro: Fc1ccnc(C(F)(F)F)c1; Fc1c[c]nc(C(F)(F)F)c1 + [H]; 455
carboxy: O=C(O)c1ccnc(C(F)(F)F)c1; O=C(O)c1c[c]nc(C(F)(F)F)c1 + [H]; 452
amino: Nc1ccnc(C(F)(F)F)c1; Nc1c[c]nc(C(F)(F)F)c1 + [H]; 453
hydroxymethyl: OCc1ccnc(C(F)(F)F)c1; OCc1c[c]nc(C(F)(F)F)c1 + [H]; 453
cyano: N#Cc1ccnc(C(F)(F)F)c1; N#Cc1c[c]nc(C(F)(F)F)c1 + [H]; 456
carbamoyl: NC(=O)c1ccnc(C(F)(F)F)c1; NC(=O)c1c[c]nc(C(F)(F)F)c1 + [H]; 455
H: FC(F)(F)c1ccccn1 (2-trifluoromethylpyridine); FC(F)(F)c1ccc[c]n1 + [H]; 453

methyl: CCCCCCNC(C)=O; C[CH]CCCCNC(C)=O + [H]; 414
hydroxymethyl: CC(=O)NCCCCCCO; CC(=O)NCCCC[CH]CO + [H]; 406
bromo: CC(=O)NCCCCCBr; CC(=O)NCCCC[CH]Br + [H]; 414
dimethylamino: CC(=O)NCCCCCN(C)C; CC(=O)NCCCC[CH]N(C)C + [H]; 386
acetoxy: CC(=O)NCCCCCOC(C)=O; CC(=O)NCCCC[CH]OC(C)=O + [H]; 408
benzyl: CC(=O)NCCCCCCc1ccccc1; CC(=O)NCCCC[CH]Cc1ccccc1 + [H]; 408
fluoro: CC(=O)NCCCCCF; CC(=O)NCCCC[CH]F + [H]; 416
ethynyl: C#CCCCCCNC(C)=O; C#C[CH]CCCCNC(C)=O + [H]; 371
formyl: CC(=O)NCCCCCC=O; CC(=O)NCCCC[CH]C=O + [H]; 385
acetyl: CC(=O)CCCCCNC(C)=O; CC(=O)[CH]CCCCNC(C)=O + [H]; 384
carboxy: CC(=O)NCCCCCC(=O)O; CC(=O)NCCCC[CH]C(=O)O + [H]; 394
trifluoromethyl: CC(=O)NCCCCCC(F)(F)F; CC(=O)NCCCC[CH]C(F)(F)F + [H]; 423

**Proton affinity**

substituent: molecule; product; proton affinity (kJ/mol)
methoxycarbonyl: COC(=O)c1ccnc(C2CC2)c1; COC(=O)c1cc[nH+]c(C2CC2)c1; 941
methoxy: COc1ccnc(C2CC2)c1; COc1cc[nH+]c(C2CC2)c1; 978
methyl: Cc1ccnc(C2CC2)c1; Cc1cc[nH+]c(C2CC2)c1; 974
amino: Nc1ccnc(C2CC2)c1; Nc1cc[nH+]c(C2CC2)c1; 996
benzyl: c1ccc(Cc2ccnc(C3CC3)c2)cc1; c1ccc(Cc2cc[nH+]c(C3CC3)c2)cc1; 974
acetoxy: CC(=O)Oc1ccnc(C2CC2)c1; CC(=O)Oc1cc[nH+]c(C2CC2)c1; 965
fluoro: Fc1ccnc(C2CC2)c1; Fc1cc[nH+]c(C2CC2)c1; 944
tert-butyl: CC(C)(C)c1ccnc(C2CC2)c1; CC(C)(C)c1cc[nH+]c(C2CC2)c1; 972
ethynyl: C#Cc1ccnc(C2CC2)c1; C#Cc1cc[nH+]c(C2CC2)c1; 957
vinyl: C=Cc1ccnc(C2CC2)c1; C=Cc1cc[nH+]c(C2CC2)c1; 963
hydroxymethyl: OCc1ccnc(C2CC2)c1; OCc1cc[nH+]c(C2CC2)c1; 967
chloro: Clc1ccnc(C2CC2)c1; Clc1cc[nH+]c(C2CC2)c1; 938